**Geometry and vibrations of CC[C@@H]1C[C@H](C(F)F)Cc2cc([Si](C)(C)C)ccc21, C16H24F2Si (calculated, isolated molecules, Å, at the energy minimum)**

Vibrational wavenumbers, cm⁻¹: 12, 38, 40, 72, 77, 89, 93, 126, 135, 155, 171, 171, 177, 183, 193, 199, 229, 245, 252, 283, 304, 324, 355, 372, 398, 434, 455, 494, 523, 536, 564, 616, 625, 652, 662, 676, 702, 702, 727, 759, 769, 774, 798, 835, 857, 862, 864, 883, 890, 918, 931, 943, 980, 998, 1036, 1070, 1076, 1101, 1116, 1129, 1142, 1154, 1162, 1179, 1184, 1218, 1236, 1263, 1282, 1287, 1287, 1289, 1295, 1302, 1308, 1330, 1336, 1368, 1378, 1388, 1391, 1397, 1422, 1427, 1450, 1457, 1459, 1461, 1469, 1470, 1478, 1485, 1500, 1504, 1509, 1516, 1531, 1598, 1645, 2995, 3000, 3023, 3025, 3026, 3027, 3037, 3041, 3043, 3075, 3075, 3090, 3092, 3107, 3108, 3109, 3112, 3112, 3114, 3116, 3119, 3146, 3151, 3183
Zero-point energy: 228.9 kcal/mol
Entropy at 298.15 K (vibrations below 60 cm^-1 counted as 60): 634.4 J/(mol K)
Rotational constants (GHz): 0.531, 0.171, 0.140

43
CC[C@@H]1C[C@H](C(F)F)Cc2cc([Si](C)(C)C)ccc21 C16H24F2Si
H 3.06 -4.49 0.77
H 1.87 1.41 1.71
C -1.16 -1.61 -0.33
C -1.63 2.16 0.08
C -0.18 -4.69 0.98
C -0.61 3.28 0.25
H -0.25 -4.38 2.02
H -2.53 2.46 -3.30
C 1.29 4.12 1.63
H -1.13 4.21 0.47
H 1.84 4.47 0.75
C -0.98 0.79 0.06
C -2.53 2.42 -1.14
H 3.30 -2.83 0.22
H -0.06 3.43 -0.69
C 1.03 -4.11 -1.76
H -2.28 2.18 0.96
H 0.21 -5.71 0.95
Si 0.92 -3.53 0.01
H -2.76 -0.22 -0.61
H -1.42 1.28 -2.62
C -1.83 2.28 -2.49
H 0.05 -4.12 -2.23
H -0.13 2.72 2.27
C 1.22 1.74 0.91
H 1.93 -0.80 0.76
C 0.40 2.95 1.34
H 1.43 -5.12 -1.82
C 0.17 -1.81 0.05
F 2.19 3.81 2.60
H 2.59 -3.14 1.81
H -1.19 -4.71 0.57
C -1.72 -0.34 -0.32
H 1.88 2.05 0.08
H -2.94 3.43 -1.04
F 0.56 5.17 2.10
H -3.39 1.75 -1.11
C 0.35 0.60 0.45
H -1.78 -2.44 -0.63
C 0.90 -0.69 0.44
H -1.02 3.00 -2.60
C 2.63 -3.49 0.77
H 1.68 -3.46 -2.34